# Molecules in contact, computed (isolated molecules, best geometry found, against the relaxed molecules far apart, machine-learned potential, ±0.4 kJ/mol)

| pair | binding energy (kJ/mol) | closest contact |
| --- | --- | --- |
| CCC[P@@H]Br with CN(C)C (trimethylamine) | 20.2 | H···H 2.36 Å |
| COC#[N+][O-] with c1ccsc1 (thiophene) | 23.1 | O···H 2.52 Å |
| N (ammonia) with CC(N)=O (acetamide) | 35.7 | N···H 2.06 Å |
| C=C[Si](C)(C)C with c1ccsc1 (thiophene) | 13.8 | H···H 2.63 Å |
| CO (methanol) with [SiH4] | 10.0 | H···H 2.78 Å |
| [NH4+] (ammonium) with c1ccccc1 (benzene) | 79.1 | H···C 2.26 Å |